## Computed deprotonation enthalpies (isolated molecules, 298.15 K, ±1.9 kJ/mol)

### SC1CCCC(Br)O1

{"ion_formed": "[S-]C1CCCC(Br)O1", "atom": "S", "deprotonation_enthalpy_kj_per_mol": 1433.9}

### SC1CCCC(Cl)O1

{"ion_formed": "[S-]C1CCCC(Cl)O1", "atom": "S", "deprotonation_enthalpy_kj_per_mol": 1434.3}

### SC1CCCC(S)O1

{"ion_formed": "[S-]C1CCCC(S)O1", "atom": "S", "deprotonation_enthalpy_kj_per_mol": 1436.0}

### C#CC1CC(Br)CO1

{"ion_formed": "[C-]#CC1CC(Br)CO1", "atom": "C", "deprotonation_enthalpy_kj_per_mol": 1540.5}

### C#CC1CC(C#N)CO1

{"ion_formed": "C#CC1C[C-](C#N)CO1", "atom": "C", "deprotonation_enthalpy_kj_per_mol": 1518.6}
{"ion_formed": "[C-]#CC1CC(C#N)CO1", "atom": "C", "deprotonation_enthalpy_kj_per_mol": 1523.8}

### C#CC1CC(C=C)CO1

{"ion_formed": "[C-]#CC1CC(C=C)CO1", "atom": "C", "deprotonation_enthalpy_kj_per_mol": 1556.6}